Computed reaction enthalpies from bond strengths (isolated molecules, 298.15 K, bond dissociation enthalpies in kcal/mol, from a machine-learned potential, ±0.5 kcal/mol)

C#Cc1ccoc1 + chlorine, ClCl → chloroacetylene, C#CCl + Clc1ccoc1: ΔH -5.8 kcal/mol
  broken: C-C in C#Cc1ccoc1 146.6, Cl-Cl in chlorine, ClCl 57.8
  formed: C-Cl in chloroacetylene, C#CCl 109.6, C-Cl in Clc1ccoc1 100.6

C#Cc1cocc1Br + hydrogen chloride, Cl → C#Cc1cocc1Cl + hydrogen bromide, Br: ΔH 1.5 kcal/mol
  broken: C-Br in C#Cc1cocc1Br 86.9, Cl-H in hydrogen chloride, Cl 103.0
  formed: C-Cl in C#Cc1cocc1Cl 101.2, Br-H in hydrogen bromide, Br 87.2

C#Cc1cocc1C#N + chlorine, ClCl → hydrogen chloride, Cl + C#Cc1coc(Cl)c1C#N: ΔH -25.2 kcal/mol
  broken: H-C in C#Cc1cocc1C#N 121.4, Cl-Cl in chlorine, ClCl 57.8
  formed: H-Cl in hydrogen chloride, Cl 103.0, C-Cl in C#Cc1coc(Cl)c1C#N 101.4

C#Cc1cocc1C(C)(C)C + hydrogen sulfide, S → CC(C)(C)c1cocc1S + acetylene, C#C: ΔH 11.4 kcal/mol
  broken: C-C in C#Cc1cocc1C(C)(C)C 146.8, S-H in hydrogen sulfide, S 90.9
  formed: C-S in CC(C)(C)c1cocc1S 93.1, C-H in acetylene, C#C 133.2

C#Cc1cocc1C(C)C + hydrogen, [H][H] → methane, C + C#Cc1cocc1CC: ΔH -11.5 kcal/mol
  broken: C-C in C#Cc1cocc1C(C)C 77.6, H-H in hydrogen, [H][H] 104.1
  formed: C-H in methane, C 104.7, C-H in C#Cc1cocc1CC 88.5

C#Cc1cocc1C(N)=O + methane, C → Cc1cocc1C(N)=O + acetylene, C#C: ΔH 8.9 kcal/mol
  broken: C-C in C#Cc1cocc1C(N)=O 147.7, C-H in methane, C 104.7
  formed: C-C in Cc1cocc1C(N)=O 110.3, C-H in acetylene, C#C 133.2